Relaxed molecules: calculated positions (Å); atoms in the order of the SMILES, hydrogens last

CC[C@@H](C)OS(C)(=O)=O:

C1: at (0.12, 2.27, 0.88)
C2: at (-0.81, 1.13, 1.28)
C3: at (-0.27, -0.24, 0.91)
C4: at (-1.15, -1.38, 1.36)
O5: at (-0.19, -0.27, -0.56)
S6: at (1.15, -0.87, -1.14)
C7: at (0.71, -0.79, -2.84)
O8: at (1.29, -2.23, -0.74)
O9: at (2.23, 0.03, -0.89)
H10: at (-0.30, 3.23, 1.18)
H11: at (1.10, 2.16, 1.35)
H12: at (0.28, 2.28, -0.20)
H13: at (-1.79, 1.25, 0.81)
H14: at (-0.96, 1.13, 2.36)
H15: at (0.75, -0.35, 1.30)
H16: at (-0.73, -2.33, 1.03)
H17: at (-2.15, -1.27, 0.95)
H18: at (-1.22, -1.38, 2.45)
H19: at (1.57, -1.17, -3.39)
H20: at (-0.16, -1.42, -3.00)
H21: at (0.52, 0.24, -3.10)

C=C(C)COC(=O)/C=C\c1ccco1:

C1: at (-3.87, 2.53, 0.23)
C2: at (-3.03, 1.74, 0.90)
C3: at (-3.42, 0.96, 2.12)
C4: at (-1.60, 1.61, 0.46)
O5: at (-1.34, 0.22, 0.21)
C6: at (-0.06, -0.06, -0.11)
O7: at (0.80, 0.78, -0.19)
C8: at (0.09, -1.50, -0.35)
C9: at (1.21, -2.16, -0.69)
C10: at (2.56, -1.73, -0.92)
C11: at (3.28, -0.56, -0.92)
C12: at (4.62, -0.90, -1.26)
C13: at (4.63, -2.24, -1.44)
O14: at (3.40, -2.77, -1.24)
H15: at (-3.55, 3.07, -0.65)
H16: at (-4.89, 2.67, 0.56)
H17: at (-4.46, 1.15, 2.39)
H18: at (-3.29, -0.10, 1.95)
H19: at (-2.78, 1.24, 2.96)
H20: at (-1.41, 2.18, -0.45)
H21: at (-0.92, 1.96, 1.23)
H22: at (-0.82, -2.08, -0.23)
H23: at (1.11, -3.23, -0.81)
H24: at (2.87, 0.41, -0.71)
H25: at (5.46, -0.23, -1.35)
H26: at (5.40, -2.94, -1.70)